Bond dissociation enthalpies of Brc1ccc2ccccc2n1 (computed, isolated molecules, 298.15 K, ±2 kJ/mol)

{"bond": "C-Br", "radicals_formed": "[Br] (bromine atom) + [c]1ccc2ccccc2n1", "bond_dissociation_enthalpy_kj_per_mol": 322.6}
{"bond": "C-H", "radicals_formed": "Brc1[c]cc2ccccc2n1 + [H] (hydrogen atom)", "bond_dissociation_enthalpy_kj_per_mol": 479.0}
{"bond": "C-H", "radicals_formed": "Brc1c[c]c2ccccc2n1 + [H] (hydrogen atom)", "bond_dissociation_enthalpy_kj_per_mol": 471.8}
{"bond": "C-H", "radicals_formed": "Brc1ccc2[c]cccc2n1 + [H] (hydrogen atom)", "bond_dissociation_enthalpy_kj_per_mol": 473.2}
{"bond": "C-H", "radicals_formed": "Brc1ccc2c[c]ccc2n1 + [H] (hydrogen atom)", "bond_dissociation_enthalpy_kj_per_mol": 473.7}
{"bond": "C-H", "radicals_formed": "Brc1ccc2cc[c]cc2n1 + [H] (hydrogen atom)", "bond_dissociation_enthalpy_kj_per_mol": 472.4}
{"bond": "C-H", "radicals_formed": "Brc1ccc2ccc[c]c2n1 + [H] (hydrogen atom)", "bond_dissociation_enthalpy_kj_per_mol": 482.2}